Conformers (calculated, gas phase, atoms numbered as in the SMILES, hydrogens last, ±0.4 kJ/mol)

**C[C@@H]1[C@@H]2NCO[C@H]2[C@@H](C(N)=O)C[C@H]1OC(F)(F)F**

conformer,shape,energy above the lowest (kJ/mol)
1,C7-C8-C9-N10 -23°; C8-C9-N10-H29 -172°; C12-C13-O14-C15 -100°; C13-O14-C15-F16 -65°; C1 on C2 axial; N4 on C3 equatorial; O6 on C7 equatorial; C9 on C8 axial; O14 on C13 axial; hydrogen bond N10-H···O6 1.99 Å,0.00
2,C7-C8-C9-N10 -18°; C8-C9-N10-H29 -171°; C12-C13-O14-C15 -170°; C13-O14-C15-F16 37°; C1 on C2 axial; N4 on C3 equatorial; O6 on C7 equatorial; C9 on C8 axial; O14 on C13 axial; hydrogen bond N10-H···O6 2.00 Å,6.19
3,C7-C8-C9-N10 -73°; C8-C9-N10-H29 171°; C12-C13-O14-C15 -102°; C13-O14-C15-F16 177°; hydrogen bond N10-H···O6 2.23 Å,6.75
4,C7-C8-C9-N10 -68°; C8-C9-N10-H29 29°; C12-C13-O14-C15 -163°; C13-O14-C15-F16 164°; hydrogen bond N10-H···O6 2.16 Å,16.41

**N[C@@]1(/C=N/O)CCCCN1C(F)(F)F**

conformer,shape,energy above the lowest (kJ/mol)
1,H15-N1-C2-C3 55°; N1-C2-C3-N4 12°; C3-N4-O5-H18 178°; C9-N10-C11-F12 -175°; N1 on C2 axial; C3 on C2 equatorial; C11 on N10 equatorial,0.00
2,H15-N1-C2-C3 51°; N1-C2-C3-N4 126°; C3-N4-O5-H18 -179°; C9-N10-C11-F12 -156°; N1 on C2 axial; C3 on C2 equatorial; C11 on N10 equatorial,10.11
3,H15-N1-C2-C3 164°; N1-C2-C3-N4 -10°; C3-N4-O5-H18 -180°; C9-N10-C11-F12 60°; N1 on C2 equatorial; C3 on C2 axial; C11 on N10 equatorial,13.32
4,H15-N1-C2-C3 -177°; N1-C2-C3-N4 -133°; C3-N4-O5-H18 -178°; C9-N10-C11-F12 -34°; N1 on C2 equatorial; C3 on C2 axial; C11 on N10 equatorial,14.36